# Computed reaction enthalpies from bond strengths (isolated molecules, 298.15 K, bond dissociation enthalpies in kJ/mol, from a machine-learned potential, ±2 kJ/mol)

C#Cc1ccc(CC)o1 + CCl (chloromethane) -> C#Cc1ccc(CCC)o1 + Cl (hydrogen chloride)
Broken: C-H in C#Cc1ccc(CC)o1 428, C-Cl in CCl (chloromethane) 350
Formed: C-C in C#Cc1ccc(CCC)o1 379, H-Cl in Cl (hydrogen chloride) 431
ΔH = 778 - 810 = -32 kJ/mol